**Computed reaction thermochemistry (isolated molecules, 298.15 K, from a machine-learned potential, ±3 kJ/mol)**

reaction                                                                                                            type                                             reaction enthalpy (kJ/mol)  ΔG (kJ/mol)
C#Cc1cc(OC(F)(F)F)nc(C(C)C)c1 + chlorine, ClCl -> C#Cc1cc(OC(F)(F)F)nc(C(C)CCl)c1 + hydrogen chloride, Cl           chlorination of a saturated carbon               -121                        -117
C#Cc1cc(OC(F)(F)F)nc(C(C)C)c1 + nitric acid, O[N+](=O)[O-] -> C#Cc1cc(OC(F)(F)F)nc(C(C)C)c1[N+](=O)[O-] + water, O  nitration of the aromatic ring with nitric acid  -93                         -87
C#Cc1cc(OC(F)(F)F)nc(C(C)C)c1 + nitric acid, O[N+](=O)[O-] -> C#Cc1cc(C(C)C)nc(OC(F)(F)F)c1[N+](=O)[O-] + water, O  nitration of the aromatic ring with nitric acid  -81                         -76
C#Cc1cc(OC(F)(F)F)nc(C(C)C)c1 + chlorine, ClCl -> C#Cc1cc(C(C)C)nc(OC(F)(F)F)c1Cl + hydrogen chloride, Cl           chlorination of the aromatic ring                -106                        -103
NCCNC(=O)NC[N+](=O)[O-] + chlorine, ClCl -> NCC(Cl)NC(=O)NC[N+](=O)[O-] + hydrogen chloride, Cl                     chlorination of a saturated carbon               -129                        -129
NCCNC(=O)NC[N+](=O)[O-] + 3 hydrogen, [H][H] -> NCCNC(=O)NCN + 2 water, O                                           reduction of the nitro group with hydrogen       -426                        -414
NCCNC(=O)NC[N+](=O)[O-] + water, O -> NCCNC(=O)O + NC[N+](=O)[O-]                                                   hydrolysis of the C(=O)-N bond                   21                          9
NCCNC(=O)NC[N+](=O)[O-] + methane, C -> ethylamine, CCN + CNC(=O)NC[N+](=O)[O-]                                     exchange of groups with methane                  36                          19
CC(=O)OCC(=S)Cc1ccccc1 + water, O -> acetic acid, CC(=O)O + OCC(=S)Cc1ccccc1                                        hydrolysis of the C(=O)-O bond                   15                          7
CC(=O)OCC(=S)Cc1ccccc1 + methane, C -> CC(=O)OCC(C)=S + toluene, Cc1ccccc1                                          exchange of groups with methane                  14                          -1
CC(=O)OCC(=S)Cc1ccccc1 + chlorine, ClCl -> CC(=O)OCC(=S)Cc1ccc(Cl)cc1 + hydrogen chloride, Cl                       chlorination of the aromatic ring                -119                        -118
CC(=O)OCC(=S)Cc1ccccc1 + chlorine, ClCl -> CC(=O)OC(Cl)C(=S)Cc1ccccc1 + hydrogen chloride, Cl                       chlorination of a saturated carbon               -116                        -111